**Calculated geometry (gas phase, Å, at the energy minimum)**

CC#C[C@@H]1NC(=O)[C@@H]1[C@@H]1CO1, C8H9NO2:

20
CC#C[C@@H]1NC(=O)[C@@H]1[C@@H]1CO1
H -0.447 -3.536 0.822
H 0.674 -3.464 2.182
H -2.893 0.619 -1.988
C 0.894 -1.920 0.770
H -0.564 -0.309 -1.990
C -2.175 1.008 -1.279
C 0.336 1.305 -0.809
H 1.246 -3.991 0.599
H -2.338 2.011 -0.907
C 1.124 -0.770 0.491
O -0.723 3.122 0.615
H 1.205 1.660 2.128
C 0.576 -3.302 1.111
N 1.012 1.618 1.141
H 0.800 1.832 -1.642
H 2.411 0.736 -0.208
C -0.813 0.472 -1.280
C 1.383 0.617 0.133
O -1.748 0.068 -0.284
C 0.041 2.222 0.394

Rotational constants (GHz): 1.721, 0.847, 0.654

CC#C[C@@H]1NC(=O)[C@@H]1[C@H]1CO1, C8H9NO2:

20
CC#C[C@@H]1NC(=O)[C@@H]1[C@H]1CO1
H -1.474 0.279 -2.737
C 0.635 0.174 -2.232
C 0.915 0.765 -0.834
H -0.861 2.110 -0.754
C -2.012 -0.263 1.074
C -2.754 -0.981 2.105
C -1.392 0.330 0.226
C 1.485 -0.186 0.163
C -0.625 1.047 -0.783
C 2.922 -0.217 0.413
O 2.030 0.404 1.346
H 3.381 -1.133 0.761
H -3.337 -1.788 1.666
H 1.511 1.675 -0.871
H 3.566 0.464 -0.129
H -2.070 -1.411 2.835
O 1.295 -0.359 -3.081
H -3.434 -0.311 2.627
H 0.910 -1.087 0.344
N -0.692 0.488 -2.139

Rotational constants (GHz): 1.356, 0.847, 0.582